Relaxed molecules, calculated positions (bohr). Atoms in the order of the SMILES, hydrogens last

26
C11H13ClO
O 1.608 0.576 7.266
C 2.767 -0.318 5.523
C 4.258 1.257 3.664
Cl 7.268 -0.241 3.303
C 2.907 1.403 1.132
C 0.472 2.931 1.299
C -0.941 3.012 -1.227
C -1.826 0.441 -2.061
C -3.838 -0.733 -0.823
C -4.628 -3.138 -1.519
C -3.412 -4.412 -3.473
C -1.410 -3.261 -4.721
C -0.628 -0.850 -4.017
H 2.775 -2.367 5.137
H 4.590 3.118 4.467
H 4.190 2.259 -0.237
H 2.517 -0.513 0.469
H 0.909 4.857 1.899
H -0.769 2.132 2.742
H 0.289 3.821 -2.673
H -2.562 4.272 -1.040
H -4.798 0.250 0.693
H -6.195 -4.017 -0.546
H -4.026 -6.281 -4.020
H -0.458 -4.235 -6.244
H 0.935 0.037 -4.995

Bonds of each atom but hydrogen, with their lengths:
O1: C2 2.276
C2: O1 2.276, C3 2.856, H14 2.085
C3: C2 2.856, Cl4 3.381, C5 2.874, H15 2.054
Cl4: C3 3.381
C5: C3 2.874, C6 2.880, H16 2.062, H17 2.065
C6: C5 2.880, C7 2.895, H18 2.064, H19 2.064
C7: C6 2.895, C8 2.844, H20 2.064, H21 2.062
C8: C7 2.844, C9 2.638, C13 2.632
C9: C8 2.638, C10 2.625, H22 2.046
C10: C9 2.625, C11 2.631, H23 2.043
C11: C10 2.631, C12 2.625, H24 2.042
C12: C11 2.625, C13 2.631, H25 2.043
C13: C8 2.632, C12 2.631, H26 2.046

Double bond: O1=C2
Aromatic bonds: C8:C9, C8:C13, C9:C10, C10:C11, C11:C12, C12:C13

SMILES: O=C[C@@H](Cl)CCCc1ccccc1

21
C8H9NO3
C -1.164 -4.028 7.899
C 0.150 -3.879 5.382
O 1.727 -5.415 4.729
C -0.594 -1.741 3.717
C 0.428 -1.460 1.410
C -0.221 0.565 -0.293
C 0.803 0.809 -2.614
C 0.122 2.840 -4.298
C 1.113 3.097 -6.605
N 0.349 5.172 -8.225
O -1.186 6.708 -7.435
O 1.330 5.229 -10.321
H -0.828 -2.297 8.965
H -3.199 -4.182 7.612
H -0.480 -5.648 8.953
H -1.989 -0.412 4.412
H 1.815 -2.842 0.800
H -1.600 1.941 0.341
H 2.183 -0.561 -3.260
H -1.253 4.222 -3.681
H 2.492 1.886 -7.486

Bonds of each atom but hydrogen, with their lengths:
C1: C2 2.843, H13 2.060, H14 2.061, H15 2.050
C2: C1 2.843, O3 2.296, C4 2.810
O3: C2 2.296
C4: C2 2.810, C5 2.539, H16 2.048
C5: C4 2.539, C6 2.724, H17 2.051
C6: C5 2.724, C7 2.549, H18 2.049
C7: C6 2.549, C8 2.725, H19 2.049
C8: C7 2.725, C9 2.524, H20 2.045
C9: C8 2.524, N10 2.741, H21 2.036
N10: C9 2.741, O11 2.311, O12 2.315
O11: N10 2.311
O12: N10 2.315

Double bonds: C2=O3, C4=C5, C6=C7, C8=C9, N10=O11

SMILES: CC(=O)/C=C/C=C/C=C/[N+](=O)[O-]

24
C6H11F3O4
O 0.665 3.494 5.506
C -0.215 0.936 5.540
C 1.017 -0.463 3.373
C 0.327 0.618 0.799
O 1.422 3.042 0.402
C 1.321 -1.011 -1.354
O 3.987 -0.949 -1.421
C 0.337 -0.113 -3.901
O -2.388 -0.239 -3.985
C -3.342 -2.202 -5.241
F -2.530 -4.433 -4.345
F -5.831 -2.142 -5.034
F -2.753 -2.174 -7.699
H -0.225 4.443 6.766
H 0.276 0.047 7.336
H -2.270 0.896 5.328
H 3.066 -0.439 3.596
H 0.405 -2.432 3.456
H -1.735 0.733 0.633
H 1.291 3.952 1.977
H 0.756 -2.968 -1.056
H 4.442 0.783 -1.077
H 1.156 -1.244 -5.409
H 0.821 1.861 -4.187

Bonds of each atom but hydrogen, with their lengths:
O1: C2 2.705, H14 1.811
C2: O1 2.705, C3 2.858, H15 2.063, H16 2.066
C3: C2 2.858, C4 2.876, H17 2.061, H18 2.064
C4: C3 2.876, O5 2.689, C6 2.877, H19 2.072
O5: C4 2.689, H20 1.824
C6: C4 2.877, O7 2.668, C8 2.874, H21 2.059
O7: C6 2.668, H22 1.824
C8: C6 2.874, O9 2.729, H23 2.055, H24 2.052
O9: C8 2.729, C10 2.518
C10: O9 2.518, F11 2.538, F12 2.498, F13 2.528
F11: C10 2.538
F12: C10 2.498
F13: C10 2.528

SMILES: OCC[C@@H](O)[C@H](O)COC(F)(F)F

25
C11H13N
C 0.842 -1.390 -8.704
N -0.409 0.360 -6.987
C -0.651 -0.297 -4.673
C 0.062 -2.722 -3.545
C 0.267 -3.168 -1.048
C 0.105 -1.320 1.010
C -0.943 -2.057 3.325
C -1.148 -0.364 5.313
C -0.275 2.114 5.080
C -0.541 3.952 7.228
C 0.832 2.829 2.802
C 1.028 1.145 0.796
H -0.416 -2.956 -9.180
H 1.295 -0.397 -10.441
H 2.581 -2.172 -7.918
H -1.568 1.058 -3.433
H 0.313 -4.302 -4.818
H 0.570 -5.108 -0.460
H -1.620 -3.974 3.549
H -1.985 -0.975 7.077
H -2.479 4.642 7.358
H 0.690 5.579 6.972
H -0.077 3.065 9.027
H 1.574 4.724 2.596
H 1.955 1.732 -0.927

Bonds of each atom but hydrogen, with their lengths:
C1: N2 2.752, H13 2.064, H14 2.051, H15 2.062
N2: C1 2.752, C3 2.418
C3: N2 2.418, C4 2.768, H16 2.053
C4: C3 2.768, C5 2.545, H17 2.044
C5: C4 2.545, C6 2.771, H18 2.050
C6: C5 2.771, C7 2.646, C12 2.641
C7: C6 2.646, C8 2.619, H19 2.045
C8: C7 2.619, C9 2.638, H20 2.046
C9: C8 2.638, C10 2.840, C11 2.632
C10: C9 2.840, H21 2.061, H22 2.056, H23 2.059
C11: C9 2.632, C12 2.626, H24 2.045
C12: C6 2.641, C11 2.626, H25 2.043

Double bonds: N2=C3, C4=C5
Aromatic bonds: C6:C7, C6:C12, C7:C8, C8:C9, C9:C11, C11:C12

SMILES: C/N=C\C=C/c1ccc(C)cc1

17
C7H9Cl
C -4.418 -4.383 -0.266
C -2.661 -2.302 -0.702
C -1.231 -0.563 -1.055
C 0.518 1.518 -1.448
C 3.325 0.751 -0.993
C 3.060 1.656 1.770
C 0.839 3.277 0.880
Cl -1.739 3.743 2.956
H -5.775 -4.524 -1.805
H -3.415 -6.172 -0.131
H -5.458 -4.093 1.484
H 0.099 2.489 -3.212
H 3.774 -1.224 -1.304
H 4.600 1.943 -2.079
H 2.391 0.133 2.978
H 4.639 2.621 2.657
H 1.455 5.137 0.268

Bonds of each atom but hydrogen, with their lengths:
C1: C2 2.758, H9 2.057, H10 2.055, H11 2.056
C2: C1 2.758, C3 2.279
C3: C2 2.279, C4 2.747
C4: C3 2.747, C5 2.945, C7 2.935, H12 2.057
C5: C4 2.945, C6 2.919, H13 2.049, H14 2.056
C6: C5 2.919, C7 2.890, H15 2.056, H16 2.052
C7: C4 2.935, C6 2.890, Cl8 3.343, H17 2.053
Cl8: C7 3.343

Triple bond: C2#C3

SMILES: CC#C[C@@H]1CC[C@@H]1Cl

24
C9H14O
O 3.126 -1.197 -4.611
C 3.749 -0.836 -2.446
C 2.280 -1.615 -0.147
C -0.268 -2.952 -0.623
C -2.191 -1.557 1.064
C -3.454 0.627 -0.349
C -1.490 2.335 -1.602
C 0.705 2.970 0.172
C 1.657 0.646 1.615
C -0.518 -0.466 3.158
H 5.548 0.148 -2.030
H 3.552 -2.860 0.907
H -0.774 -2.885 -2.618
H -0.138 -4.935 -0.090
H -3.626 -2.840 1.796
H -4.590 1.713 0.992
H -4.745 -0.107 -1.781
H -2.377 4.074 -2.263
H -0.753 1.390 -3.280
H 0.103 4.373 1.564
H 2.240 3.833 -0.907
H 3.281 1.162 2.775
H -1.484 0.946 4.306
H 0.170 -1.962 4.404

Bonds of each atom but hydrogen, with their lengths:
O1: C2 2.282
C2: O1 2.282, C3 2.837, H11 2.092
C3: C2 2.837, C4 2.917, C9 2.933, H12 2.069
C4: C3 2.917, C5 2.914, H13 2.059, H14 2.057
C5: C4 2.914, C6 2.892, C10 2.894, H15 2.059
C6: C5 2.892, C7 2.889, H16 2.066, H17 2.063
C7: C6 2.889, C8 2.893, H18 2.061, H19 2.062
C8: C7 2.893, C9 2.896, H20 2.066, H21 2.065
C9: C3 2.933, C8 2.896, C10 2.889, H22 2.061
C10: C5 2.894, C9 2.889, H23 2.060, H24 2.065

Double bond: O1=C2

SMILES: O=C[C@@H]1C[C@@H]2CCC[C@H]1C2

21
C7H9NO2SSi
O -3.840 -3.900 2.773
C -2.630 -2.026 2.441
C -0.357 -1.208 3.976
C 1.877 -0.522 2.374
C 3.410 -2.119 1.037
C 5.305 -0.821 -0.355
C 5.176 1.738 -0.044
S 2.754 2.567 1.928
O -3.074 -0.273 0.601
N -5.245 -0.819 -0.908
C -5.055 0.471 -2.944
Si -2.274 2.554 -3.760
H -0.930 0.397 5.137
H 0.095 -2.769 5.234
H 3.184 -4.147 1.055
H 6.703 -1.746 -1.517
H 6.382 3.167 -0.850
H -6.673 0.207 -4.173
H 0.064 1.051 -3.700
H -2.729 3.522 -6.333
H -2.145 4.679 -1.971

Bonds of each atom but hydrogen, with their lengths:
O1: C2 2.255
C2: O1 2.255, C3 2.862, O9 2.580
C3: C2 2.862, C4 2.833, H13 2.062, H14 2.055
C4: C3 2.833, C5 2.586, S8 3.242
C5: C4 2.586, C6 2.686, H15 2.041
C6: C5 2.686, C7 2.581, H16 2.040
C7: C6 2.581, S8 3.231, H17 2.036
S8: C4 3.242, C7 3.231
O9: C2 2.580, N10 2.700
N10: O9 2.700, C11 2.418
C11: N10 2.418, Si12 3.569, H18 2.049
Si12: C11 3.569, H19 2.780, H20 2.786, H21 2.781

Double bonds: O1=C2, N10=C11
Aromatic bonds: C4:C5, C4:S8, C5:C6, C6:C7, C7:S8

SMILES: O=C(Cc1cccs1)O/N=C\[SiH3]

25
C9H13NO2
C 1.688 8.301 -5.225
C 2.703 7.224 -2.817
O 4.263 8.175 -1.476
O 1.597 4.948 -2.329
C 2.359 3.702 -0.174
C 1.313 1.480 0.410
C 2.061 0.106 2.654
C 1.123 -2.139 3.418
C -0.808 -3.601 2.138
C -1.668 -5.816 3.016
C -3.668 -7.418 1.789
N -4.765 -6.510 -0.559
H 2.493 10.158 -5.531
H 2.172 7.056 -6.789
H -0.362 8.415 -5.130
H 3.793 4.650 0.925
H -0.113 0.715 -0.836
H 3.505 0.988 3.805
H 1.867 -2.944 5.148
H -1.588 -2.857 0.399
H -0.884 -6.555 4.764
H -5.202 -7.708 3.140
H -2.884 -9.298 1.441
H -3.407 -6.277 -1.882
H -5.586 -4.804 -0.297

Bonds of each atom but hydrogen, with their lengths:
C1: C2 2.826, H13 2.047, H14 2.057, H15 2.055
C2: C1 2.826, O3 2.266, O4 2.577
O3: C2 2.266
O4: C2 2.577, C5 2.603
C5: O4 2.603, C6 2.524, H16 2.040
C6: C5 2.524, C7 2.735, H17 2.042
C7: C6 2.735, C8 2.550, H18 2.046
C8: C7 2.550, C9 2.739, H19 2.048
C9: C8 2.739, C10 2.533, H20 2.046
C10: C9 2.533, C11 2.841, H21 2.053
C11: C10 2.841, N12 2.746, H22 2.065, H23 2.066
N12: C11 2.746, H24 1.910, H25 1.911

Double bonds: C2=O3, C5=C6, C7=C8, C9=C10

SMILES: CC(=O)O/C=C/C=C\C=C\CN